**Heats of reaction, computed (isolated molecules, 298.15 K, ±0.019 to 0.04 eV)**

reaction                                                                     type                                              reaction enthalpy (eV)  ΔG (eV)
FC(F)C1OC1C1CC1 + ClCl → FC(F)C1OC1C1(Cl)CC1 + Cl                            chlorination of a saturated carbon                -1.241                  -1.209
FC(F)C1OC1C1CC1 + ClCl → FC(F)C1(Cl)OC1C1CC1 + Cl                            chlorination of a saturated carbon                -1.215                  -1.177
FC(F)C1OC1C1CC1 + [H][H] → CC(C)C1OC1C(F)F                                   opening of the three-membered ring with hydrogen  -1.645                  -1.308
FC(F)C1OC1C1CC1 + C → CC1OC1C1CC1 + FCF                                      exchange of groups with methane                   0.228                   0.163
FC(F)C1OC1Cc1ccccc1 + ClCl → FC(F)C1OC1(Cl)Cc1ccccc1 + Cl                    chlorination of a saturated carbon                -1.301                  -1.262
FC(F)C1OC1Cc1ccccc1 + O[N+](=O)[O-] → O=[N+]([O-])c1cccc(CC2OC2C(F)F)c1 + O  nitration of the aromatic ring with nitric acid   -1.317                  -1.243
FC(F)C1OC1Cc1ccccc1 + ClCl → FC(F)C1OC1Cc1ccc(Cl)cc1 + Cl                    chlorination of the aromatic ring                 -1.270                  -1.238
FC(F)C1OC1Cc1ccccc1 + C → CC1OC1C(F)F + Cc1ccccc1                            exchange of groups with methane                   0.106                   -0.026
FC1OC1Cl + ClCl → FC1OC1(Cl)Cl + Cl                                          chlorination of a saturated carbon                -1.072                  -1.043
FC1OC1Cl + ClCl → FC1(Cl)OC1Cl + Cl                                          chlorination of a saturated carbon                -1.150                  -1.119
FC1OC1Cl + O → OC1OC1F + Cl                                                  exchange of chlorine for hydroxyl                 -0.109                  -0.078
FCC1OC1C1CO1 + O → OC(CF)C(O)C1CO1                                           opening of the epoxide with water                 -1.085                  -0.604
FCC1OC1C1CO1 + C → CC1OC1C1CO1 + CF                                          exchange of groups with methane                   0.141                   0.083
FCC1OC1C1CO1 + ClCl → FCC1OC1C1(Cl)CO1 + Cl                                  chlorination of a saturated carbon                -1.362                  -1.325
FCC1OC1C1CO1 + O → OCC(O)C1OC1CF                                             opening of the epoxide with water                 -1.028                  -0.572